Electron affinities of radicals, calculated (isolated molecules, 298.15 K, machine-learned potential, ±2 kJ/mol):

radical: anion; electron affinity (kJ/mol)
- [CH2]C(=O)Oc1cccc(S)n1: [CH2-]C(=O)Oc1cccc(S)n1; 234.1
- CC(=O)Oc1cccc([S])n1: CC(=O)Oc1cccc([S-])n1; 283.0
- [O]C(=O)c1csc(Br)n1: O=C([O-])c1csc(Br)n1; 373.2